Conformers (computed, isolated molecules, atoms numbered as in the SMILES, hydrogens last, ±0.1 kcal/mol)

C/C(=C/n1nnnc1F)c1nnnc2nn([C@@H](N)CP(C)C)nc12:

| conformer | shape | relative energy (kcal/mol) |
| --- | --- | --- |
| 1 | C2-C3-N4-N5 50°; C1-C2-C10-N11 31°; N15-N16-C17-N18 101°; N16-C17-N18-H30 -59°; N16-C17-C19-P20 56° | 0.00 |
| 2 | C2-C3-N4-N5 50°; C1-C2-C10-N11 33°; N15-N16-C17-N18 166°; N16-C17-N18-H30 -57°; N16-C17-C19-P20 -66° | 0.20 |
| 3 | C2-C3-N4-N5 49°; C1-C2-C10-N11 31°; N15-N16-C17-N18 -31°; N16-C17-N18-H30 -56°; N16-C17-C19-P20 -71° | 0.32 |
| 4 | C2-C3-N4-N5 -51°; C1-C2-C10-N11 -30°; N15-N16-C17-N18 -177°; N16-C17-N18-H30 -56°; N16-C17-C19-P20 -71° | 1.26 |
| 5 | C2-C3-N4-N5 48°; C1-C2-C10-N11 31°; N15-N16-C17-N18 -48°; N16-C17-N18-H30 -58°; N16-C17-C19-P20 162° | 2.23 |

C/C(=C\n1nnnc1F)c1nnnc2nn([C@@H](N)CP(C)C)nc12:

| conformer | shape | relative energy (kcal/mol) |
| --- | --- | --- |
| 1 | C2-C3-N4-N5 -4°; C1-C2-C10-N11 7°; N15-N16-C17-N18 -52°; N16-C17-N18-H30 61°; N16-C17-C19-P20 49° | 0.00 |
| 2 | C2-C3-N4-N5 22°; C1-C2-C10-N11 -2°; N15-N16-C17-N18 -14°; N16-C17-N18-H30 67°; N16-C17-C19-P20 -67° | 0.19 |
| 3 | C2-C3-N4-N5 21°; C1-C2-C10-N11 -3°; N15-N16-C17-N18 114°; N16-C17-N18-H30 64°; N16-C17-C19-P20 64° | 1.43 |
| 4 | C2-C3-N4-N5 1°; C1-C2-C10-N11 -174°; N15-N16-C17-N18 -15°; N16-C17-N18-H30 -56°; N16-C17-C19-P20 -66° | 1.70 |
| 5 | C2-C3-N4-N5 1°; C1-C2-C10-N11 163°; N15-N16-C17-N18 -64°; N16-C17-N18-H30 63°; N16-C17-C19-P20 64° | 2.65 |

C/C(=C/n1nnnc1NO)NN:

| conformer | shape | relative energy (kcal/mol) |
| --- | --- | --- |
| 1 | C2-C3-N4-N5 -5°; N7-C8-N9-O10 113°; C8-N9-O10-H18 131°; C1-C2-N11-N12 25°; C2-N11-N12-H20 103°; hydrogen bond N11-H···N5 2.01 Å | 0.00 |
| 2 | C2-C3-N4-N5 144°; N7-C8-N9-O10 138°; C8-N9-O10-H18 106°; C1-C2-N11-N12 140°; C2-N11-N12-H20 -24° | 0.40 |
| 3 | C2-C3-N4-N5 141°; N7-C8-N9-O10 134°; C8-N9-O10-H18 108°; C1-C2-N11-N12 34°; C2-N11-N12-H20 92° | 0.44 |
| 4 | C2-C3-N4-N5 0°; N7-C8-N9-O10 -112°; C8-N9-O10-H18 57°; C1-C2-N11-N12 -24°; C2-N11-N12-H20 139°; hydrogen bond N11-H···N5 2.02 Å | 1.48 |

C/C(=C\n1nnnc1NO)NN:

| conformer | shape | relative energy (kcal/mol) |
| --- | --- | --- |
| 1 | C2-C3-N4-N5 106°; N7-C8-N9-O10 125°; C8-N9-O10-H18 113°; C1-C2-N11-N12 -171°; C2-N11-N12-H20 89° | 0.00 |
| 2 | C2-C3-N4-N5 64°; N7-C8-N9-O10 -122°; C8-N9-O10-H18 -116°; C1-C2-N11-N12 -169°; C2-N11-N12-H20 89° | 0.05 |
| 3 | C2-C3-N4-N5 113°; N7-C8-N9-O10 9°; C8-N9-O10-H18 7°; C1-C2-N11-N12 167°; C2-N11-N12-H20 78°; hydrogen bond O10-H···N7 2.07 Å | 0.99 |
| 4 | C2-C3-N4-N5 -61°; N7-C8-N9-O10 8°; C8-N9-O10-H18 8°; C1-C2-N11-N12 165°; C2-N11-N12-H20 80°; hydrogen bond O10-H···N7 2.07 Å | 1.01 |
| 5 | C2-C3-N4-N5 -2°; N7-C8-N9-O10 -110°; C8-N9-O10-H18 57°; C1-C2-N11-N12 167°; C2-N11-N12-H20 80° | 2.30 |

C/C(=N/C(=O)c1n[nH]nc1C(=O)O)c1ccns1:

| conformer | shape | relative energy (kcal/mol) |
| --- | --- | --- |
| 1 | C2-N3-C4-O5 -105°; N3-C4-C6-N7 -8°; N9-C10-C11-O12 1°; C10-C11-O13-H23 1°; C1-C2-C14-C15 -149°; hydrogen bond O13-H···O5 1.67 Å | 0.00 |
| 2 | C2-N3-C4-O5 104°; N3-C4-C6-N7 -21°; N9-C10-C11-O12 140°; C10-C11-O13-H23 178°; C1-C2-C14-C15 159° | 3.07 |

C/C(=N/[C@@H]1CCNC[C@H]1C(C)C)[C@@H]1C[C@@H]2C[C@@H]2CO1:

| conformer | shape | relative energy (kcal/mol) |
| --- | --- | --- |
| 1 | C2-N3-C4-C5 -95°; C8-C9-C10-C11 -77°; C1-C2-C13-C14 90° | 0.00 |
| 2 | C2-N3-C4-C5 -90°; C8-C9-C10-C11 -72°; C1-C2-C13-C14 87° | 0.31 |
| 3 | C2-N3-C4-C5 -87°; C8-C9-C10-C11 82°; C1-C2-C13-C14 85° | 1.53 |
| 4 | C2-N3-C4-C5 -91°; C8-C9-C10-C11 -75°; C1-C2-C13-C14 88° | 3.60 |
| 5 | C2-N3-C4-C5 -85°; C8-C9-C10-C11 83°; C1-C2-C13-C14 84° | 5.08 |